Geometry (calculated, isolated molecules, Å, at the energy minimum):

CCOC(=O)[C@@H](C)O, C5H10O3

18
CCOC(=O)[C@@H](C)O
C 0.40 -0.79 -0.23
H -1.01 -0.13 2.07
O 0.20 0.52 -0.22
C 0.08 1.14 -1.52
C -0.79 -1.19 1.93
H 0.66 3.06 -0.74
H 1.32 -0.85 1.67
O 0.82 -2.75 1.06
H -0.69 -1.66 2.91
H 0.85 -2.95 0.12
H -0.25 3.12 -2.24
H -1.08 2.76 -0.72
C 0.50 -1.38 1.16
H 1.00 0.96 -2.07
H -1.61 -1.66 1.40
O 0.49 -1.46 -1.24
C -0.16 2.61 -1.29
H -0.74 0.67 -2.05

Rotational constants (GHz): 4.244, 1.145, 0.961

CCOC(=O)[C@@H](O)Br, C4H7BrO3

15
CCOC(=O)[C@@H](O)Br
O 0.41 -0.80 -0.07
C -1.23 -0.81 1.63
O -1.48 -0.23 2.83
H 1.98 0.52 -0.28
Br -2.82 -0.77 0.42
C -0.16 -0.06 0.87
H -1.26 0.71 2.73
H 0.02 0.02 -2.58
H -1.02 -1.87 1.74
C 1.37 -0.12 -0.91
O 0.10 1.08 1.14
C 0.66 0.67 -1.99
H 1.98 -0.92 -1.32
H 0.06 1.46 -1.55
H 1.40 1.12 -2.65

Rotational constants (GHz): 2.107, 0.887, 0.701

CCOC(=O)[C@@H](O)C=O, C5H8O4

17
CCOC(=O)[C@@H](O)C=O
H 0.98 1.58 1.43
C -0.69 0.57 -0.27
O -2.81 0.42 -1.34
H 3.14 0.40 1.98
C -1.29 -1.39 -1.69
H 2.59 -1.01 1.06
C 2.26 -0.16 1.65
H 1.85 1.13 -0.04
H -1.35 -1.07 -2.75
H -2.48 1.32 -1.37
H -2.21 -0.86 0.16
C 1.36 0.74 0.85
O -0.85 -2.46 -1.35
C -1.82 -0.34 -0.72
O 0.23 -0.07 0.43
O -0.67 1.74 -0.56
H 1.75 -0.54 2.53

Rotational constants (GHz): 2.448, 1.092, 0.801